Reaction enthalpies from bond strengths, computed (isolated molecules, 298.15 K, bond dissociation enthalpies in kcal/mol, machine-learned potential, ±0.5 kcal/mol)

CC(=O)c1cnn[nH]1 + Cl → O=C(CCl)c1cnn[nH]1 + [H][H]; broken C-H in CC(=O)c1cnn[nH]1 96.3, Cl-H in Cl 103.0; formed C-Cl in O=C(CCl)c1cnn[nH]1 74.1, H-H in [H][H] 104.1; ΔH 199.3 - 178.2 = 21.1 kcal/mol

CC(=O)c1cnncn1 + C → CC + O=Cc1cnncn1; broken C-C in CC(=O)c1cnncn1 89.9, C-H in C 104.7; formed C-C in CC 90.0, C-H in O=Cc1cnncn1 93.7; ΔH 194.6 - 183.7 = 10.9 kcal/mol

CC(=O)c1coc(Cl)c1C(F)(F)F + OO → CC(=O)c1coc(Cl)c1O + OC(F)(F)F; broken C-C in CC(=O)c1coc(Cl)c1C(F)(F)F 113.8, O-O in OO 50.1; formed C-O in CC(=O)c1coc(Cl)c1O 119.8, C-O in OC(F)(F)F 114.6; ΔH 163.9 - 234.4 = -70.5 kcal/mol